Vibrations (calculated, isolated molecules, harmonic)

Clc1cc(OC/N=C\C2CC2)ccc1CCCC1CCCCC1, C20H28ClNO:

Frequencies (harmonic, cm-1): 14, 20, 26, 31, 42, 63, 66, 90, 102, 129, 167, 174, 193, 214, 222, 232, 255, 264, 292, 313, 315, 328, 341, 390, 409, 423, 446, 451, 457, 487, 509, 515, 555, 608, 639, 695, 711, 723, 732, 777, 780, 785, 802, 829, 848, 851, 862, 864, 879, 888, 899, 902, 905, 930, 937, 960, 968, 987, 996, 1006, 1021, 1044, 1052, 1054, 1058, 1065, 1077, 1081, 1097, 1106, 1116, 1130, 1142, 1155, 1174, 1177, 1205, 1207, 1212, 1222, 1223, 1251, 1261, 1272, 1291, 1294, 1299, 1313, 1324, 1333, 1338, 1346, 1348, 1352, 1370, 1376, 1386, 1386, 1400, 1403, 1416, 1418, 1443, 1450, 1474, 1482, 1486, 1489, 1493, 1495, 1497, 1501, 1502, 1510, 1510, 1534, 1614, 1655, 1729, 2985, 3013, 3014, 3014, 3017, 3018, 3020, 3032, 3046, 3050, 3051, 3060, 3062, 3066, 3071, 3072, 3078, 3081, 3106, 3113, 3142, 3148, 3170, 3212, 3214, 3231, 3238, 3250
Zero-point energy: 279.5 kcal/mol
Entropy at 298.15 K (vibrations below 60 cm^-1 counted as 60): 658.0 J/(mol K)
Rotational constants (GHz): 0.304, 0.147, 0.115

C#C/C=N\C(=O)Cc1ccncc1, C10H8N2O:

Frequencies (harmonic, cm-1): 26, 50, 57, 94, 107, 178, 230, 272, 296, 371, 383, 460, 499, 523, 602, 669, 677, 679, 694, 743, 758, 802, 832, 885, 886, 943, 967, 980, 999, 1003, 1009, 1092, 1094, 1120, 1226, 1240, 1247, 1277, 1306, 1370, 1410, 1447, 1480, 1531, 1612, 1645, 1669, 1773, 2160, 3077, 3142, 3146, 3171, 3173, 3191, 3196, 3453
Zero-point energy: 98.5 kcal/mol
Entropy at 298.15 K (vibrations below 60 cm^-1 counted as 60): 450.9 J/(mol K)
Rotational constants (GHz): 1.303, 0.696, 0.606

C=C[C@H](COC)OC/C=C/N, C8H15NO2:

Frequencies (harmonic, cm-1): 24, 42, 66, 89, 102, 134, 164, 194, 241, 243, 302, 320, 355, 368, 419, 461, 507, 521, 565, 640, 709, 823, 860, 944, 953, 957, 971, 988, 1014, 1020, 1060, 1101, 1136, 1149, 1156, 1184, 1198, 1239, 1244, 1299, 1307, 1315, 1333, 1349, 1364, 1370, 1406, 1413, 1465, 1478, 1501, 1502, 1503, 1518, 1657, 1692, 1732, 2997, 3008, 3020, 3025, 3059, 3097, 3107, 3134, 3136, 3150, 3158, 3164, 3230, 3569, 3675
Zero-point energy: 141.8 kcal/mol
Entropy at 298.15 K (vibrations below 60 cm^-1 counted as 60): 478.2 J/(mol K)
Rotational constants (GHz): 1.426, 0.585, 0.554

Cc1cc(S(N)(=O)=O)nc(O)c1OC(F)(F)F, C7H7F3N2O4S:

Frequencies (harmonic, cm-1): 18, 32, 41, 52, 84, 119, 140, 148, 202, 233, 238, 252, 272, 292, 347, 384, 414, 428, 433, 489, 500, 514, 531, 549, 582, 586, 607, 624, 627, 667, 700, 769, 815, 880, 897, 924, 958, 998, 1064, 1077, 1085, 1134, 1198, 1236, 1241, 1250, 1260, 1280, 1323, 1379, 1420, 1425, 1460, 1491, 1496, 1528, 1584, 1628, 1664, 3053, 3122, 3150, 3224, 3553, 3674, 3788
Zero-point energy: 98.8 kcal/mol
Entropy at 298.15 K (vibrations below 60 cm^-1 counted as 60): 540.7 J/(mol K)
Rotational constants (GHz): 1.030, 0.223, 0.200

C#CCCN(C=O)CC(F)F, C7H9F2NO:

Frequencies (harmonic, cm-1): 36, 45, 57, 77, 114, 166, 214, 298, 315, 326, 339, 424, 448, 504, 555, 579, 650, 655, 665, 839, 870, 918, 962, 1020, 1025, 1059, 1094, 1118, 1156, 1211, 1232, 1270, 1332, 1354, 1362, 1400, 1411, 1426, 1450, 1458, 1474, 1484, 1502, 1745, 2179, 3014, 3049, 3065, 3077, 3092, 3120, 3127, 3144, 3461
Zero-point energy: 97.2 kcal/mol
Entropy at 298.15 K (vibrations below 60 cm^-1 counted as 60): 451.1 J/(mol K)
Rotational constants (GHz): 1.813, 0.625, 0.540

CC(=O)OCB[SiH3], C3H9BO2Si:

Frequencies (harmonic, cm-1): 21, 57, 70, 77, 124, 196, 207, 390, 430, 434, 557, 562, 619, 647, 676, 843, 862, 902, 945, 949, 969, 1005, 1073, 1089, 1152, 1243, 1276, 1340, 1410, 1435, 1481, 1488, 1802, 2231, 2234, 2249, 2626, 3008, 3044, 3066, 3142, 3183
Zero-point energy: 73.1 kcal/mol
Entropy at 298.15 K (vibrations below 60 cm^-1 counted as 60): 416.1 J/(mol K)
Rotational constants (GHz): 4.354, 1.025, 0.850